**Bond strengths of COC(=O)CSCF (calculated, isolated molecules, 298.15 K, machine-learned potential, ±0.5 kcal/mol)**

{"bond": "C-O", "radicals_formed": "[CH3] (methyl radical) + [O]C(=O)CSCF", "bond_dissociation_enthalpy_kcal_per_mol": 88.2}
{"bond": "C-O", "radicals_formed": "C[O] (methoxy radical) + O=[C]CSCF", "bond_dissociation_enthalpy_kcal_per_mol": 100.7}
{"bond": "C-C", "radicals_formed": "CO[C]=O + [CH2]SCF", "bond_dissociation_enthalpy_kcal_per_mol": 86.5}
{"bond": "C-S", "radicals_formed": "[CH2]C(=O)OC + FC[S]", "bond_dissociation_enthalpy_kcal_per_mol": 69.1}
{"bond": "C-S", "radicals_formed": "COC(=O)C[S] + [CH2]F", "bond_dissociation_enthalpy_kcal_per_mol": 76.7}
{"bond": "C-F", "radicals_formed": "[CH2]SCC(=O)OC + [F] (fluorine atom)", "bond_dissociation_enthalpy_kcal_per_mol": 105.4}
{"bond": "C-H", "radicals_formed": "[CH2]OC(=O)CSCF + [H] (hydrogen atom)", "bond_dissociation_enthalpy_kcal_per_mol": 99.7}
{"bond": "C-H", "radicals_formed": "COC(=O)[CH]SCF + [H] (hydrogen atom)", "bond_dissociation_enthalpy_kcal_per_mol": 89.0}
{"bond": "C-H", "radicals_formed": "COC(=O)CS[CH]F + [H] (hydrogen atom)", "bond_dissociation_enthalpy_kcal_per_mol": 98.1}